Computed conformers (gas phase, atoms numbered as in the SMILES, hydrogens last, ±0.1 kcal/mol):

O=S(=O)(Nc1cnnnc1)[C@H]1COC[C@@H]2CS[C@@H]3CCCO[C@]231

conformer: shape, ΔE (kcal/mol)
1: O1-S2-N4-C5 143°; S2-N4-C5-C6 36°; O1-S2-C11-C12 155°; S2 on C11 axial; C16 on C15 equatorial; O22 on C23 axial; C18 on C23 equatorial; S17 on C18 axial; C11 on C23 axial; C15 on C23 equatorial, 0.00
2: O1-S2-N4-C5 -39°; S2-N4-C5-C6 19°; O1-S2-C11-C12 36°; S2 on C11 axial; C16 on C15 equatorial; O22 on C23 axial; C18 on C23 equatorial; S17 on C18 axial; C11 on C23 axial; C15 on C23 equatorial, 0.51
3: O1-S2-N4-C5 179°; S2-N4-C5-C6 -14°; O1-S2-C11-C12 -94°; S2 on C11 axial; C16 on C15 equatorial; O22 on C23 axial; C18 on C23 equatorial; S17 on C18 axial; C11 on C23 axial; C15 on C23 equatorial, 1.09
4: O1-S2-N4-C5 176°; S2-N4-C5-C6 26°; O1-S2-C11-C12 -62°, 5.96

C=C[C@H](C[C@@H](C=C)S(C)(=O)=O)Oc1ccccc1

1: C1-C2-C3-C4 116°; C2-C3-C4-C5 164°; C3-C4-C5-C6 62°; C4-C5-C6-C7 -127°; C4-C5-S8-C9 175°, 0.00
2: C1-C2-C3-C4 -110°; C2-C3-C4-C5 66°; C3-C4-C5-C6 67°; C4-C5-C6-C7 -125°; C4-C5-S8-C9 174°, 0.10
3: C1-C2-C3-C4 -115°; C2-C3-C4-C5 -177°; C3-C4-C5-C6 150°; C4-C5-C6-C7 -123°; C4-C5-S8-C9 167°, 0.24
4: C1-C2-C3-C4 -113°; C2-C3-C4-C5 71°; C3-C4-C5-C6 69°; C4-C5-C6-C7 -122°; C4-C5-S8-C9 173°, 0.49
5: C1-C2-C3-C4 -106°; C2-C3-C4-C5 -174°; C3-C4-C5-C6 177°; C4-C5-C6-C7 -114°; C4-C5-S8-C9 93°, 1.48

O=C1[C@H](CCl)CC[C@@H]1Oc1ccccc1

1: C2-C3-C4-Cl5 175°; C7-C8-O9-C10 163°; C8-O9-C10-C11 -165°, 0.00
2: C2-C3-C4-Cl5 -64°; C7-C8-O9-C10 168°; C8-O9-C10-C11 -170°, 0.43
3: C2-C3-C4-Cl5 176°; C7-C8-O9-C10 155°; C8-O9-C10-C11 -164°, 0.81
4: C2-C3-C4-Cl5 -67°; C7-C8-O9-C10 157°; C8-O9-C10-C11 -164°, 1.01
5: C2-C3-C4-Cl5 -66°; C7-C8-O9-C10 78°; C8-O9-C10-C11 -178°, 1.64

CN(CCl)[C@]1(C(N)=O)CCNC[C@H]2CCCC[C@@H]2C1

1: C1-N2-C3-Cl4 -59°; C1-N2-C5-C6 -152°; N2-C5-C6-N7 34°; C5-C6-N7-H25 174°, 0.00
2: C1-N2-C3-Cl4 79°; C1-N2-C5-C6 -152°; N2-C5-C6-N7 30°; C5-C6-N7-H25 -14°, 2.09
3: C1-N2-C3-Cl4 -68°; C1-N2-C5-C6 -71°; N2-C5-C6-N7 -41°; C5-C6-N7-H25 20°, 2.57
4: C1-N2-C3-Cl4 -72°; C1-N2-C5-C6 179°; N2-C5-C6-N7 -108°; C5-C6-N7-H25 20°, 2.59
5: C1-N2-C3-Cl4 -57°; C1-N2-C5-C6 -166°; N2-C5-C6-N7 46°; C5-C6-N7-H25 -178°; hydrogen bond N11-H···O8 2.07 Å, 2.63